Computed geometry (gas phase, Å, at the energy minimum)

**CP(C)[C@H]1CC[C@H]2CCOCC[C@H]2[C@@H](N)C1, C13H26NOP**

42
C13H26NOP
C -0.4743 1.3587 0.9871
H 4.1350 0.2424 -1.4124
H 4.3045 0.1157 0.3428
C 3.6720 -0.1544 -0.5020
C 2.7668 -2.1803 -1.4012
P -2.9442 1.9091 -0.1500
H 2.5427 -1.5189 -2.2446
C 1.3972 -0.4129 0.5885
H -4.6557 2.3043 1.5124
H -4.2221 -0.1790 -0.4256
H 2.0259 0.5138 2.9736
H -0.9636 1.8480 1.8347
C -1.5249 0.7334 0.0672
C -0.9213 0.3989 -1.3007
H 0.8975 1.6763 3.1230
H -3.9039 0.6052 -1.9880
H 0.9318 -3.2751 -1.3154
C 0.5950 -1.4644 -0.1949
O 3.7016 -1.5719 -0.5272
H -3.0619 2.4637 2.2331
H -1.6936 0.4136 -2.0727
N 1.4301 1.1417 2.4487
H 0.4269 -0.9326 -2.2852
C -4.1602 0.7798 -0.9448
H -3.7345 0.8469 1.9281
C 1.5036 -2.6080 -0.6630
H -0.1172 -1.8997 0.5139
C -3.6580 1.8672 1.5455
H 2.4003 1.4413 0.1143
H 3.2577 -3.0658 -1.8058
H -0.0436 -0.3696 2.1392
H -1.9290 -0.1763 0.5318
H -0.9647 -1.7247 -1.6078
H 1.8053 0.5798 -1.2929
H -0.2340 1.2067 -1.5597
H -5.1408 1.2546 -0.9219
C 2.2792 0.4478 -0.3205
H 2.0749 -0.9856 1.2340
C 0.5326 0.3802 1.5765
H 0.0569 2.1453 0.4448
H 1.8249 -3.1988 0.1974
C -0.2148 -0.9565 -1.4001

Rotational constants (GHz): 0.908, 0.268, 0.231

**O/C=C/C=N/c1ccccc1, C9H9NO**

20
C9H9NO
C 2.1333 2.3392 -2.0956
H -2.3942 0.6175 1.3156
H 1.7501 3.6531 -3.4099
O 2.5255 3.2733 -2.9873
H 2.9791 1.8894 -1.5947
C -1.2499 -2.4406 2.2544
H -1.4324 -3.2210 2.9791
H 0.7175 -1.7388 -0.4190
H 1.4524 0.4997 -0.3454
C -1.7966 -0.2828 1.3269
H -2.7919 -1.1508 3.0101
C 0.8715 1.9769 -1.8285
C 0.5913 0.9560 -0.8457
C -0.0296 -1.6000 0.3508
N -0.6075 0.6112 -0.5617
H 0.3180 -3.5107 1.2542
C -0.2644 -2.6006 1.2876
C -2.0154 -1.2778 2.2689
H 0.0296 2.4332 -2.3344
C -0.7864 -0.4264 0.3747

Rotational constants (GHz): 4.415, 0.412, 0.384

**Fc1cccc(NCC(F)(F)F)c1, C8H7F4N**

20
C8H7F4N
C -0.1709 0.5222 1.0828
C -1.3018 1.0549 1.6759
C 2.3039 0.4688 -1.5322
C -2.5856 0.6473 1.3762
C -2.7246 -0.3583 0.4235
F -1.1259 2.0271 2.5867
F 2.0258 -0.0069 -2.7534
F 3.5803 0.8676 -1.5362
N 0.7579 -1.1371 -0.4549
C -0.3263 -0.4915 0.1369
H 2.3443 -0.1694 0.4915
H -3.4311 1.1036 1.8659
H 0.5168 -1.6699 -1.2727
H 0.7912 0.9199 1.3641
H -1.7462 -1.7096 -0.9202
C 2.0840 -0.5954 -0.4742
C -1.6181 -0.9234 -0.1882
F 1.5415 1.5460 -1.3432
H -3.7122 -0.7051 0.1553
H 2.7973 -1.3909 -0.6836

Rotational constants (GHz): 1.547, 0.440, 0.382

**NC/C=C/C=C/C=C/c1ccc(N)cc1, C13H16N2**

31
C13H16N2
C 2.0347 2.4508 -0.2301
N 3.9157 5.4476 0.8296
C 1.6934 2.7917 2.1107
H 2.6680 4.4944 2.9756
C 1.4423 2.0276 0.9671
H 3.7466 6.1265 1.5527
C -3.2506 -5.0589 -1.2472
H 1.8724 1.8913 -1.1410
C -1.9288 -3.0694 -0.5008
N -4.4250 -4.9414 -2.1137
H -2.0159 -3.7327 -2.4952
H -2.2713 -3.2391 0.5161
H -0.6978 -1.7688 -1.7256
C 0.5846 0.8523 1.0695
H 0.5675 0.1952 -0.9399
C -2.3368 -3.8997 -1.4722
H -4.9724 -4.1350 -1.8431
H 0.2059 0.6405 2.0652
C -0.6508 -1.1101 0.2724
H 1.2514 2.4897 3.0517
H -2.7396 -5.9839 -1.5232
H -5.0207 -5.7522 -2.0144
C 2.8310 3.5811 -0.2793
C 0.2167 0.0238 0.0720
H -1.0047 -1.2883 1.2836
C 3.0675 4.3405 0.8717
C -1.0469 -1.9429 -0.7126
H 3.9822 5.8845 -0.0744
H -3.4881 -5.1254 -0.1795
H 3.2801 3.8831 -1.2168
C 2.4896 3.9268 2.0714

Rotational constants (GHz): 3.386, 0.130, 0.126

**NC/C=C/C=C/C=C\c1ccc(N)cc1, C13H16N2**

31
C13H16N2
H 5.2869 3.5729 -0.0816
H -6.3545 -1.6021 -1.6059
C 2.8457 1.4031 2.1379
H -4.6124 -2.3997 -2.9728
H -2.1116 -0.4326 -1.5127
C 3.6513 2.2967 1.4511
H 4.1513 3.0947 1.9850
N -5.7857 -0.9304 -2.1052
H -5.6886 -0.1304 -1.4931
H -0.2209 -0.0619 0.0001
H 1.9065 -0.5725 -0.4326
C -1.7355 -1.4687 0.3525
C -4.4619 -1.4968 -2.3791
H 2.7299 1.5124 3.2085
C 3.1751 1.1343 -0.5935
N 4.5880 3.1068 -0.6355
C -2.5038 -1.1912 -0.8409
C 2.3648 0.2483 0.1011
H -3.9143 -0.7927 -3.0064
C 1.3200 -0.5401 2.2563
C -3.6518 -1.8092 -1.1591
H -4.0496 -2.5632 -0.4848
H -0.3308 -1.7680 2.5866
H -2.1162 -2.2358 1.0201
H 1.6796 -0.7707 3.2530
C 0.1453 -1.0912 1.8857
C 2.1659 0.3724 1.4800
H 4.9777 2.7560 -1.4944
C -0.5899 -0.8303 0.6687
H 3.3159 1.0130 -1.6599
C 3.8236 2.1767 0.0708

Rotational constants (GHz): 1.208, 0.182, 0.164

**CSc1ccc2cccc(Cl)c2c1, C11H9ClS**

22
C11H9ClS
Cl 1.3296 0.4461 -2.8111
H -2.4223 -1.0052 1.8142
C 3.1534 1.6074 1.6099
C 0.6398 0.4563 1.5670
C -0.5456 -0.0669 2.1510
C -2.3876 -1.2238 -0.8673
H -0.6632 -0.0344 3.2259
C -0.0893 -0.1900 -2.0416
S 1.8156 1.1047 2.6945
H -3.2787 -1.6238 -0.4023
H 2.8366 2.3964 0.9315
H 3.5394 0.7594 1.0483
C -1.5225 -0.6064 1.3649
C -2.2328 -1.2640 -2.2293
H 3.9350 1.9890 2.2620
C 0.8012 0.4263 0.2029
C -1.3850 -0.6598 -0.0467
H 1.6892 0.8203 -0.2645
H -2.9991 -1.6962 -2.8563
C -0.2034 -0.1296 -0.6281
H -0.9408 -0.7662 -3.8983
C -1.0696 -0.7393 -2.8265

Rotational constants (GHz): 0.984, 0.460, 0.314